Distorted molecules, computed positions (Å) and forces (kJ/mol/Å, ±0.9). Atoms in the order of the SMILES, hydrogens last

**NC(=O)N1CCN=N1**

Energy above the relaxed shape: 716.8 kJ/mol

atom x y z Fx Fy Fz
N1 1.079 1.629 1.465 3909.5 -626.5 -1136.1
C2 1.301 0.822 0.386 145.9 107.2 228.4
O3 2.373 0.460 -0.081 -98.9 49.6 20.8
N4 0.097 0.442 -0.009 41.6 -563.8 -652.2
C5 0.052 -1.074 -0.959 -223.1 122.2 595.5
C6 -1.616 -1.184 -0.719 560.4 359.6 -544.5
N7 -1.883 -0.308 0.351 -61.5 96.4 189.1
N8 -0.926 0.456 0.732 -399.8 -70.6 48.9
H9 2.159 1.975 1.776 -471.2 -73.6 -40.9
H10 0.418 1.778 1.702 -3199.8 785.2 1229.6
H11 0.797 -1.744 -0.478 -83.5 34.9 8.5
H12 0.351 -0.877 -1.882 94.8 109.4 -373.3
H13 -1.794 -0.843 -1.932 -70.6 -30.6 340.6
H14 -1.873 -2.152 -0.668 -143.6 -299.3 85.8

Bond to hydrogen, length, relaxed length, force on H away from its neighbour:
N1–H9 1.176 1.001 -465.2
N1–H10 0.718 1.003 3515.4
C5–H11 1.111 1.091 -73.3
C5–H12 0.990 1.084 398.4
C6–H13 1.273 1.090 -323.0
C6–H14 1.003 1.085 330.1

**CC#CC=C=CC[S@@](C)=O**

Energy above the relaxed shape: 738.9 kJ/mol

atom x y z Fx Fy Fz
C1 -2.240 -1.190 3.151 853.6 -1684.7 -262.0
C2 -1.120 -1.475 2.106 -1691.8 234.3 1473.6
C3 -0.334 -1.559 1.393 1918.2 -250.4 -1544.5
C4 0.988 -1.773 0.528 -498.1 200.0 -91.7
C5 1.017 -1.350 -0.742 63.1 301.5 -75.6
C6 1.138 -0.580 -1.857 -220.5 -317.0 -168.5
C7 1.724 0.799 -2.174 -481.1 -362.0 -536.7
S8 0.154 2.013 -2.408 218.4 -2.3 173.7
C9 -0.387 1.940 -0.546 128.9 -69.4 -144.8
O10 0.906 3.310 -2.501 -93.2 -44.2 -21.4
H11 -2.848 -0.843 2.715 -1405.7 933.0 -918.2
H12 -1.757 -0.853 3.795 598.0 561.2 1042.2
H13 -2.649 -2.251 3.333 71.5 151.1 51.6
H14 1.664 -2.507 0.706 165.3 -197.9 146.7
H15 0.545 -1.120 -2.810 165.8 139.0 227.5
H16 2.040 1.097 -1.316 318.2 271.0 442.6
H17 2.193 0.761 -3.219 -10.0 59.7 204.6
H18 -0.944 1.002 -0.358 96.7 12.6 15.5
H19 0.612 2.152 0.013 -218.7 -28.0 -63.1
H20 -1.171 2.674 -0.580 21.4 92.8 48.9

Bond to hydrogen, length, relaxed length, force on H away from its neighbour:
C1–H11 0.825 1.089 1914.3
C1–H12 0.873 1.087 1316.8
C1–H13 1.152 1.089 -156.5
C4–H14 1.014 1.083 279.3
C6–H15 1.246 1.084 -313.3
C7–H16 0.962 1.090 583.4
C7–H17 1.146 1.090 -192.6
C9–H18 1.107 1.089 -56.7
C9–H19 1.164 1.089 -223.1
C9–H20 1.075 1.086 46.2

**C=C[C@@H]1C(=O)NC(=O)[C@H]1CC#N**

Energy above the relaxed shape: 87.8 kJ/mol

atom x y z Fx Fy Fz
C1 1.883 1.482 1.177 22.8 14.2 26.6
C2 1.785 0.189 0.875 110.5 124.3 -30.4
C3 0.685 -0.334 0.102 -241.3 -461.6 449.6
C4 0.993 -1.394 -0.898 60.1 70.4 -113.8
O5 1.938 -2.134 -0.945 -8.7 -22.3 20.8
N6 0.032 -1.253 -1.887 -23.1 -25.9 -14.5
C7 -0.911 -0.281 -1.629 -1.9 -0.5 -14.1
O8 -1.872 -0.028 -2.307 -3.9 -0.6 2.9
C9 -0.487 0.429 -0.349 0.2 138.1 -131.7
C10 -1.690 0.747 0.537 23.9 -17.3 24.6
C11 -2.299 -0.473 1.067 6.4 0.0 0.3
N12 -2.729 -1.465 1.473 -2.5 -3.6 1.8
H13 2.779 1.873 1.636 -7.3 0.8 20.2
H14 1.087 2.188 0.984 3.3 2.3 -11.1
H15 2.608 -0.481 1.090 -13.7 -7.6 -5.3
H16 0.139 -1.141 0.987 122.4 156.4 -198.5
H17 0.018 -1.824 -2.718 -8.3 -5.5 6.3
H18 -0.047 1.375 -0.672 -45.0 39.0 -27.8
H19 -2.435 1.285 -0.047 7.2 -1.7 -6.0
H20 -1.389 1.374 1.376 -1.1 0.9 0.2

Bond to hydrogen, length, relaxed length, force on H away from its neighbour:
C1–H13 1.080 1.080 2.8
C1–H14 1.081 1.081 1.1
C2–H15 1.083 1.083 -6.8
C3–H16 1.316 1.097 -280.1
N6–H17 1.008 1.008 -2.0
C9–H18 1.092 1.092 23.9
C10–H19 1.089 1.089 -2.5
C10–H20 1.090 1.090 0.4

**O=C[C@@H]1C=C(S)C1**

Energy above the relaxed shape: 508.1 kJ/mol

atom x y z Fx Fy Fz
O1 1.701 -1.512 -1.984 835.3 -1079.6 -781.6
C2 1.154 -0.699 -1.542 -831.7 1354.0 484.7
C3 0.557 -0.782 -0.296 -342.7 -57.4 748.8
C4 -1.031 -0.292 -0.008 -244.9 -1378.3 -1161.2
C5 -0.681 0.534 0.736 -125.5 1136.8 903.2
S6 -1.621 1.835 1.475 -153.3 13.1 33.5
C7 0.665 0.378 0.954 343.7 348.3 -1126.9
H8 0.753 0.411 -1.846 145.7 -121.2 -143.0
H9 0.815 -1.708 0.189 -25.8 -71.3 7.3
H10 -1.850 -0.965 -0.466 87.9 214.2 91.7
H11 -2.939 1.486 1.089 164.8 16.4 28.9
H12 1.070 0.103 1.737 333.5 -280.6 739.2
H13 1.424 1.151 0.387 -187.1 -94.6 175.2

Bond to hydrogen, length, relaxed length, force on H away from its neighbour:
C2–H8 1.219 1.109 -122.7
C3–H9 1.077 1.089 58.4
C4–H10 1.155 1.080 -223.6
S6–H11 1.417 1.339 -165.2
C7–H12 0.923 1.088 856.6
C7–H13 1.223 1.090 -257.2

**C[S@@](=O)[C@H]1NC(=O)[C@@H]1CC(=O)O**

Energy above the relaxed shape: 491.6 kJ/mol

atom x y z Fx Fy Fz
C1 -2.532 -0.172 0.632 92.6 54.2 -168.0
S2 -2.005 0.777 -1.031 -176.9 441.8 595.8
O3 -1.845 2.317 -0.388 -18.8 -398.4 -227.3
C4 -0.446 0.067 -0.994 116.5 -12.7 -307.8
N5 0.115 0.669 -2.191 540.3 338.9 -97.7
C6 1.228 1.317 -1.397 306.5 501.3 -845.3
O7 2.179 2.163 -1.680 -436.2 -404.7 111.2
C8 0.865 0.714 -0.253 -635.3 -409.3 571.4
C9 1.714 -0.397 0.253 109.6 381.3 628.2
C10 1.288 -1.113 1.589 424.3 -81.0 -362.3
O11 0.256 -0.985 2.066 -450.6 73.4 278.9
O12 2.207 -2.072 2.032 131.0 309.3 -505.5
H13 -2.676 -1.170 0.092 23.8 79.4 172.4
H14 -3.497 0.326 0.842 62.8 -48.6 24.0
H15 -1.649 0.008 1.440 -224.7 -71.7 -213.1
H16 -0.630 -0.970 -1.295 43.8 -48.9 122.8
H17 -0.104 1.009 -3.156 -55.1 -80.9 141.5
H18 0.211 1.392 0.407 190.2 -46.3 7.3
H19 2.582 0.220 0.606 24.6 -111.3 -50.3
H20 1.987 -1.158 -0.312 124.6 -275.5 -335.0
H21 1.857 -2.337 2.798 -193.1 -190.2 458.7

Bond to hydrogen, length, relaxed length, force on H away from its neighbour:
C1–H13 1.144 1.090 -153.7
C1–H14 1.106 1.089 -72.1
C1–H15 1.210 1.087 -316.9
C4–H16 1.095 1.092 5.2
N5–H17 1.046 1.008 -145.3
C8–H18 1.150 1.088 -131.2
C9–H19 1.122 1.092 -58.0
C9–H20 0.986 1.092 438.9
O12–H21 0.883 0.966 531.6

**CC(=O)Oc1ccc(OS(=O)(=O)O)o1**

Energy above the relaxed shape: 568.3 kJ/mol

atom x y z Fx Fy Fz
C1 -0.726 -1.359 -3.538 -99.5 -286.9 46.9
C2 -1.035 -1.377 -2.091 -244.0 -129.7 -89.0
O3 -1.906 -2.112 -1.616 233.2 197.5 15.8
O4 -0.320 -0.395 -1.482 31.5 -181.7 -532.5
C5 -0.510 -0.209 -0.285 -232.5 -9.1 1159.4
C6 -1.246 -0.770 1.010 -380.6 -657.2 -1114.2
C7 -1.003 -0.215 2.103 505.7 766.3 285.8
C8 -0.058 0.897 1.514 -360.8 -398.3 399.4
O9 0.506 1.740 2.336 278.4 252.1 -49.8
S10 2.145 1.813 2.214 390.6 -446.9 946.3
O11 2.564 2.764 3.264 -158.8 -194.6 -261.1
O12 2.703 0.332 2.393 -274.3 547.4 -158.8
O13 2.645 2.406 0.962 -123.1 -216.5 -645.3
O14 0.291 0.750 0.263 -32.4 55.8 -54.5
H15 0.312 -1.636 -3.624 23.9 -41.0 -52.1
H16 -1.486 -2.107 -3.929 144.1 83.4 -11.6
H17 -0.855 -0.431 -3.974 -33.1 184.6 -70.4
H18 -2.050 -1.616 0.852 186.4 171.4 8.7
H19 -1.371 -0.264 3.131 28.6 0.3 -71.3
H20 2.381 1.617 0.189 116.7 302.7 248.2

Bond to hydrogen, length, relaxed length, force on H away from its neighbour:
C1–H15 1.078 1.087 37.7
C1–H16 1.136 1.083 -147.4
C1–H17 1.033 1.088 199.6
C6–H18 1.178 1.070 -251.5
C7–H19 1.093 1.075 -76.7
O13–H20 1.136 0.968 -406.4